Enthalpies of homolysis (calculated, isolated molecules, 298.15 K, ±2 kJ/mol):

**NC(=O)CC(=O)OCB(O)O**

bond: radicals formed | enthalpy of homolysis (kJ/mol)
C-C: N[C]=O + [CH2]C(=O)OCB(O)O | 359.5
C-O: NC(=O)CC([O])=O + [CH2]B(O)O | 369.8
C-C: [CH2]C(N)=O + O=[C]OCB(O)O | 392.0
C-H: NC(=O)CC(=O)O[CH]B(O)O + [H] (hydrogen atom) | 395.5
C-H: NC(=O)[CH]C(=O)OCB(O)O + [H] (hydrogen atom) | 401.3
C-O: NC(=O)C[C]=O + [O]CB(O)O | 420.5
C-N: [NH2] (amino radical) + O=[C]CC(=O)OCB(O)O | 435.0
C-B: [CH2]OC(=O)CC(N)=O + O[B]O | 439.0
N-H: [NH]C(=O)CC(=O)OCB(O)O + [H] (hydrogen atom) | 478.5
O-H: NC(=O)CC(=O)OCB([O])O + [H] (hydrogen atom) | 499.0
B-O: NC(=O)CC(=O)OC[B]O + [OH] (hydroxyl radical) | 640.1

**CC(C)(C)CN(C=O)CCCO**

C-C: C[C](C)C (tert-butyl radical) + [CH2]N(C=O)CCCO | 335.3
C-C: [CH3] (methyl radical) + C[C](C)CN(C=O)CCCO | 361.7
C-C: [CH2]N(C=O)CC(C)(C)C + [CH2]CO | 362.9
C-C: [CH2]CN(C=O)CC(C)(C)C + [CH2]O | 383.7
C-N: CC(C)(C)C[N]CCCO + [CH]=O (formyl radical) | 393.9
C-N: [CH2]C(C)(C)C + O=C[N]CCCO | 398.2
C-H: CC(C)(C)CN(C=O)CC[CH]O + [H] (hydrogen atom) | 399.0
C-H: CC(C)(C)CN([C]=O)CCCO + [H] (hydrogen atom) | 399.5
C-N: CC(C)(C)C[N]C=O + [CH2]CCO | 405.1
C-H: CC(C)(C)CN([CH]CCO)C=O + [H] (hydrogen atom) | 407.9
C-H: CC(C)(C)[CH]N(C=O)CCCO + [H] (hydrogen atom) | 410.1
C-O: [CH2]CCN(C=O)CC(C)(C)C + [OH] (hydroxyl radical) | 412.1
C-H: CC(C)(C)CN(C=O)C[CH]CO + [H] (hydrogen atom) | 421.3
C-H: [CH2]C(C)(C)CN(C=O)CCCO + [H] (hydrogen atom) | 426.2
O-H: CC(C)(C)CN(C=O)CCC[O] + [H] (hydrogen atom) | 457.1